# Electron affinities of radicals (calculated, gas phase, 298.15 K, ±0.019 eV)

radical,anion,electron affinity (eV)
C=C=C[CH]C(N)=O,C=C=C[CH-]C(N)=O,1.607
C=C=CCC([NH])=O,C=C=CCC([NH-])=O,3.003